One bond to hydrogen stretched or pressed, computed positions (Å) and forces (meV/Å, ±9). Atoms in the order of the SMILES, hydrogens last

molecule	bond	relaxed length (Å)	length (Å)	force on H, away from its neighbour (meV/Å)	energy above the relaxed shape (meV)
C#CCC[C@](N)(O)C=O	C3–H11	1.090	1.306	-3938	524

# C#CCC[C@](N)(O)C=O

atom x y z Fx Fy Fz
C1 1.709 2.464 0.135 7 59 39
C2 1.552 1.415 -0.438 -124 -147 -219
C3 1.346 0.123 -1.091 -1858 475 -2661
C4 0.682 -0.900 -0.172 -120 67 -233
C5 -0.783 -0.604 0.131 -36 -2 -13
N6 -1.280 -1.656 0.994 -4 26 -9
O7 -1.490 -0.467 -1.077 -40 -30 48
C8 -0.972 0.668 0.957 70 -51 19
O9 -1.796 1.494 0.652 -66 62 -20
H10 1.840 3.394 0.629 4 -2 -2
H11 0.610 0.285 -2.158 2222 -490 3214
H12 2.312 -0.263 -1.415 -103 27 -161
H13 1.227 -0.984 0.768 26 39 -1
H14 0.708 -1.876 -0.660 3 -6 1
H15 -1.089 -2.558 0.578 -1 -20 -6
H16 -2.284 -1.574 1.091 14 -4 1
H17 -2.046 0.319 -0.976 5 2 -1
H18 -0.370 0.745 1.872 0 -4 3